Conformers (calculated, gas phase, atoms numbered as in the SMILES, hydrogens last, from a machine-learned potential, ±0.1 kcal/mol)

O=C(O)[C@@H]1CC[C@@H](S(=O)(=O)c2cccc3c2CCCN3)C1

conformer: shape | ΔE (kcal/mol)
1: O1-C2-O3-H22 0°; O1-C2-C4-C5 96°; C6-C7-S8-O9 46°; C7-S8-C11-C12 104° | 0.00
2: O1-C2-O3-H22 -1°; O1-C2-C4-C5 85°; C6-C7-S8-O9 -60°; C7-S8-C11-C12 -104° | 0.64
3: O1-C2-O3-H22 0°; O1-C2-C4-C5 81°; C6-C7-S8-O9 57°; C7-S8-C11-C12 111° | 0.94
4: O1-C2-O3-H22 -1°; O1-C2-C4-C5 99°; C6-C7-S8-O9 -68°; C7-S8-C11-C12 -103° | 1.25
5: O1-C2-O3-H22 -1°; O1-C2-C4-C5 97°; C6-C7-S8-O9 -179°; C7-S8-C11-C12 110° | 1.29

O=C(O)[C@@H]1CC[C@H](S(=O)(=O)c2cccc3c2CCCN3)C1

1: O1-C2-O3-H22 -2°; O1-C2-C4-C5 145°; C6-C7-S8-O9 65°; C7-S8-C11-C12 105° | 0.00
2: O1-C2-O3-H22 4°; O1-C2-C4-C5 -11°; C6-C7-S8-O9 -67°; C7-S8-C11-C12 110° | 0.27
3: O1-C2-O3-H22 1°; O1-C2-C4-C5 15°; C6-C7-S8-O9 -62°; C7-S8-C11-C12 103° | 0.42
4: O1-C2-O3-H22 0°; O1-C2-C4-C5 -119°; C6-C7-S8-O9 -47°; C7-S8-C11-C12 -103° | 0.66
5: O1-C2-O3-H22 2°; O1-C2-C4-C5 8°; C6-C7-S8-O9 174°; C7-S8-C11-C12 -109° | 0.91

O=C(O)[C@@H]1CC[C@@]2(/C=C/n3cnc4ccccc43)CCC[C@H]2S1

1: O1-C2-O3-H24 3°; O1-C2-C4-C5 38°; C6-C7-C8-C9 -95°; C8-C9-N10-C11 18° | 0.00
2: O1-C2-O3-H24 175°; O1-C2-C4-C5 -27°; C6-C7-C8-C9 121°; C8-C9-N10-C11 -157°; C2 on C4 axial; C8 on C7 equatorial; C19 on C7 axial; C21 on C22 equatorial | 0.19
3: O1-C2-O3-H24 3°; O1-C2-C4-C5 35°; C6-C7-C8-C9 105°; C8-C9-N10-C11 172° | 0.38
4: O1-C2-O3-H24 2°; O1-C2-C4-C5 8°; C6-C7-C8-C9 14°; C8-C9-N10-C11 -5°; C2 on C4 equatorial; C8 on C7 axial; C19 on C7 equatorial; C21 on C22 axial | 1.17
5: O1-C2-O3-H24 -1°; O1-C2-C4-C5 -119°; C6-C7-C8-C9 108°; C8-C9-N10-C11 -24°; C2 on C4 equatorial; C8 on C7 axial; C19 on C7 equatorial; C21 on C22 axial | 1.19

O=C(O)[C@@H]1CC[C@@]2(/C=C\n3cnc4ccccc43)CCC[C@H]2S1

1: O1-C2-O3-H24 -1°; O1-C2-C4-C5 110°; C6-C7-C8-C9 41°; C8-C9-N10-C11 67°; C2 on C4 equatorial; C8 on C7 axial; C19 on C7 equatorial; C21 on C22 axial | 0.00
2: O1-C2-O3-H24 3°; O1-C2-C4-C5 35°; C6-C7-C8-C9 97°; C8-C9-N10-C11 -62° | 0.39
3: O1-C2-O3-H24 -1°; O1-C2-C4-C5 -116°; C6-C7-C8-C9 88°; C8-C9-N10-C11 97°; C2 on C4 equatorial; C8 on C7 axial; C19 on C7 equatorial; C21 on C22 axial | 0.62
4: O1-C2-O3-H24 2°; O1-C2-C4-C5 11°; C6-C7-C8-C9 -163°; C8-C9-N10-C11 -80°; C2 on C4 equatorial; C8 on C7 axial; C19 on C7 equatorial; C21 on C22 axial | 0.72
5: O1-C2-O3-H24 -1°; O1-C2-C4-C5 -117°; C6-C7-C8-C9 96°; C8-C9-N10-C11 -66°; C2 on C4 axial; C8 on C7 equatorial; C19 on C7 axial; C21 on C22 equatorial | 1.28

O=C(O)[C@@H]1CC[C@]2(/C=C/n3cnc4ccccc43)CCC[C@@H]2S1

1: O1-C2-O3-H24 2°; O1-C2-C4-C5 19°; C6-C7-C8-C9 -106°; C8-C9-N10-C11 8°; C2 on C4 axial; C8 on C7 axial; C19 on C7 equatorial; C21 on C22 axial | 0.00
2: O1-C2-O3-H24 172°; O1-C2-C4-C5 -24°; C6-C7-C8-C9 122°; C8-C9-N10-C11 -157°; C2 on C4 axial; C8 on C7 axial; C19 on C7 equatorial; C21 on C22 axial | 0.47
3: O1-C2-O3-H24 3°; O1-C2-C4-C5 28°; C6-C7-C8-C9 4°; C8-C9-N10-C11 -27° | 2.03
4: O1-C2-O3-H24 3°; O1-C2-C4-C5 28°; C6-C7-C8-C9 8°; C8-C9-N10-C11 -21° | 2.08
5: O1-C2-O3-H24 3°; O1-C2-C4-C5 28°; C6-C7-C8-C9 7°; C8-C9-N10-C11 160° | 2.21

O=C(O)[C@@H]1CC[C@@]2(O)CCC[C@@H]([N+](=O)[O-])C[C@@H]2C1

1: O1-C2-O3-H19 0°; O1-C2-C4-C5 10°; C6-C7-O8-H25 53°; C11-C12-N13-O14 71°; C2 on C4 equatorial; O8 on C7 axial; C9 on C7 equatorial; C16 on C17 equatorial | 0.00
2: O1-C2-O3-H19 1°; O1-C2-C4-C5 9°; C6-C7-O8-H25 54°; C11-C12-N13-O14 53°; C2 on C4 equatorial; O8 on C7 axial; C9 on C7 equatorial; C16 on C17 equatorial | 0.03
3: O1-C2-O3-H19 -1°; O1-C2-C4-C5 96°; C6-C7-O8-H25 -63°; C11-C12-N13-O14 101°; C2 on C4 equatorial; O8 on C7 axial; C9 on C7 equatorial; C16 on C17 equatorial | 0.04
4: O1-C2-O3-H19 1°; O1-C2-C4-C5 21°; C6-C7-O8-H25 -49°; C11-C12-N13-O14 50°; C2 on C4 equatorial; O8 on C7 axial; C9 on C7 equatorial; C16 on C17 equatorial | 2.52
5: O1-C2-O3-H19 -1°; O1-C2-C4-C5 110°; C6-C7-O8-H25 55°; C11-C12-N13-O14 62°; C2 on C4 equatorial; O8 on C7 axial; C9 on C7 equatorial; C16 on C17 equatorial | 3.14